Enthalpies of isomers of C5H7BrF3NO2, computed (isolated molecules, 298.15 K, ±0.2 kcal/mol)

isomer	enthalpy above the lowest of these (kcal/mol)
CO/C(CBr)=N/COC(F)(F)F	0.0
CO/C(CBr)=N\COC(F)(F)F	3.0